Computed geometry and vibrations of CO/C(CC(N)=O)=N\CC(F)(F)F, C6H9F3N2O2 (isolated molecules, Å, at the energy minimum):

Vibrational wavenumbers, cm⁻¹: 20, 40, 50, 68, 102, 126, 138, 199, 217, 280, 296, 343, 363, 399, 432, 491, 522, 540, 562, 580, 616, 665, 676, 757, 857, 873, 902, 959, 964, 1078, 1112, 1131, 1161, 1168, 1184, 1198, 1222, 1280, 1302, 1322, 1350, 1381, 1440, 1470, 1485, 1496, 1518, 1520, 1634, 1733, 1772, 3049, 3052, 3101, 3105, 3138, 3171, 3175, 3572, 3716
Zero-point energy: 103.0 kcal/mol
Entropy at 298.15 K (vibrations below 60 cm^-1 counted as 60): 490.2 J/(mol K)
Rotational constants (GHz): 1.390, 0.399, 0.345

22
C6H9F3N2O2
C 0.192 -0.771 3.166
C -0.266 -1.075 1.763
C 0.244 -0.406 -0.393
H 1.047 -0.060 -2.380
F -0.602 -1.385 4.054
H -1.302 -0.009 -2.535
H 2.055 0.444 -1.010
N 0.541 2.517 -0.379
H -0.223 -2.157 1.628
O 0.016 2.220 -2.566
H -0.582 -1.624 -2.768
C -1.261 -1.029 -2.160
F 0.145 0.540 3.430
H -1.311 -0.770 1.683
C 1.039 0.385 -1.392
O -0.865 -1.067 -0.784
F 1.439 -1.181 3.394
H 0.778 2.061 0.486
H 0.104 3.421 -0.360
H -2.249 -1.472 -2.184
N 0.589 -0.379 0.828
C 0.472 1.798 -1.522